Effects of one substituent (computed, isolated molecules, 298.15 K, machine-learned potential, ±0.5 kcal/mol):

**Addition of bromine to the C=C bond with BrBr**

substituent: molecule, product, reaction enthalpy (kcal/mol)
aminomethyl: NCC1C=C(CCl)C1, NCC1CC(Br)(CCl)C1Br, -34.3
ethyl: CCC1C=C(CCl)C1, CCC1CC(Br)(CCl)C1Br, -34.2
H: ClCC1=CCC1, ClCC1(Br)CCC1Br, -33.2
dihydroxyboryl: OB(O)C1C=C(CCl)C1, OB(O)C1CC(Br)(CCl)C1Br, -32.6
mercapto: SC1C=C(CCl)C1, SC1CC(Br)(CCl)C1Br, -32.6
4-cyanophenyl: N#Cc1ccc(C2C=C(CCl)C2)cc1, N#Cc1ccc(C2CC(Br)(CCl)C2Br)cc1, -32.6
formyl: O=CC1C=C(CCl)C1, O=CC1CC(Br)(CCl)C1Br, -32.0

**Bond dissociation enthalpy**

substituent: molecule, product, bond dissociation enthalpy (kcal/mol)
acetamido: C=CCCCCCNC(C)=O, [CH2]C=C + [CH2]CCCNC(C)=O, 74.3
methoxycarbonyl: C=CCCCCCC(=O)OC, [CH2]C=C + [CH2]CCCC(=O)OC, 74.4
aminomethyl: C=CCCCCCCN, [CH2]C=C + [CH2]CCCCN, 74.4
vinyl: C=CCCCCCC=C, [CH2]C=C + [CH2]CCCC=C, 74.4
bromo: C=CCCCCCBr, [CH2]C=C + [CH2]CCCBr, 74.4
amino: C=CCCCCCN, [CH2]C=C + [CH2]CCCN, 74.5
mercapto: C=CCCCCCS, [CH2]C=C + [CH2]CCCS, 74.5
ethynyl: C#CCCCCCC=C, C#CCCC[CH2] + [CH2]C=C, 74.5
carboxy: C=CCCCCCC(=O)O, [CH2]C=C + [CH2]CCCC(=O)O, 74.5
formyl: C=CCCCCCC=O, [CH2]C=C + [CH2]CCCC=O, 74.6
methylsulfonyl: C=CCCCCCS(C)(=O)=O, [CH2]C=C + [CH2]CCCS(C)(=O)=O, 74.7
hydroxymethyl: C=CCCCCCCO, [CH2]C=C + [CH2]CCCCO, 75.0

substituent: molecule | product | bond dissociation enthalpy (kcal/mol)
phenyl: CC(=O)Oc1ccc(-c2ccccc2)o1 | CC(=O)Oc1c[c]c(-c2ccccc2)o1 + [H] | 119.5
ethyl: CCc1ccc(OC(C)=O)o1 | CCc1[c]cc(OC(C)=O)o1 + [H] | 119.6
methyl: CC(=O)Oc1ccc(C)o1 | CC(=O)Oc1c[c]c(C)o1 + [H] | 119.7
H: 2-acetoxyfuran, CC(=O)Oc1ccco1 | CC(=O)Oc1c[c]co1 + [H] | 119.8
vinyl: C=Cc1ccc(OC(C)=O)o1 | C=Cc1[c]cc(OC(C)=O)o1 + [H] | 119.8
2-hydroxyethyl: CC(=O)Oc1ccc(CCO)o1 | CC(=O)Oc1c[c]c(CCO)o1 + [H] | 119.9
amino: CC(=O)Oc1ccc(N)o1 | CC(=O)Oc1c[c]c(N)o1 + [H] | 120.5
acetamido: CC(=O)Nc1ccc(OC(C)=O)o1 | CC(=O)Nc1[c]cc(OC(C)=O)o1 + [H] | 120.5
methoxy: COc1ccc(OC(C)=O)o1 | COc1[c]cc(OC(C)=O)o1 + [H] | 120.8